Computed vibrations (isolated molecules, harmonic)

C=C[C@@H](N/C=C\C(C)C)S(C)(=O)=O, C9H17NO2S:

Vibrational wavenumbers, cm⁻¹: 24, 37, 40, 69, 93, 119, 185, 190, 204, 234, 238, 253, 268, 299, 309, 327, 354, 407, 416, 494, 514, 542, 555, 616, 655, 703, 749, 772, 785, 845, 934, 950, 958, 961, 973, 974, 977, 995, 1025, 1044, 1105, 1143, 1168, 1194, 1204, 1205, 1222, 1282, 1321, 1326, 1343, 1352, 1363, 1368, 1401, 1420, 1434, 1444, 1460, 1466, 1492, 1496, 1502, 1512, 1521, 1690, 1710, 2998, 3027, 3031, 3055, 3058, 3103, 3107, 3108, 3116, 3160, 3161, 3165, 3173, 3181, 3194, 3255, 3558
Zero-point energy: 668.0 kJ/mol
Entropy at 298.15 K (vibrations below 60 cm^-1 counted as 60): 521.8 J/(mol K)
Rotational constants (GHz): 1.037, 0.441, 0.365

COC[C@H]1C=C[C@H](CN)C=C1, C9H15NO:

Vibrational wavenumbers, cm⁻¹: 27, 75, 100, 112, 140, 178, 217, 222, 240, 325, 368, 401, 422, 485, 550, 585, 638, 748, 756, 810, 849, 881, 938, 971, 991, 1001, 1004, 1020, 1031, 1083, 1101, 1113, 1132, 1172, 1175, 1184, 1188, 1220, 1230, 1256, 1304, 1309, 1329, 1365, 1386, 1407, 1417, 1426, 1449, 1480, 1500, 1511, 1514, 1525, 1659, 1685, 1732, 2969, 2969, 2983, 2993, 3000, 3017, 3048, 3078, 3138, 3146, 3148, 3184, 3188, 3507, 3594
Zero-point energy: 603.5 kJ/mol
Entropy at 298.15 K (vibrations below 60 cm^-1 counted as 60): 444.9 J/(mol K)
Rotational constants (GHz): 3.579, 0.468, 0.435

FC(F)(F)O[C@@H]1CCC[C@@H](Cl)CC1, C8H12ClF3O:

Vibrational wavenumbers, cm⁻¹: 34, 47, 61, 117, 156, 180, 240, 259, 320, 339, 350, 388, 446, 469, 482, 561, 572, 611, 634, 681, 716, 770, 822, 860, 878, 881, 955, 973, 1003, 1026, 1040, 1061, 1091, 1152, 1160, 1177, 1214, 1221, 1240, 1245, 1271, 1286, 1319, 1329, 1358, 1372, 1382, 1387, 1400, 1408, 1419, 1434, 1480, 1486, 1490, 1505, 1510, 3022, 3036, 3044, 3047, 3064, 3078, 3090, 3091, 3094, 3099, 3102, 3113
Zero-point energy: 527.3 kJ/mol
Entropy at 298.15 K (vibrations below 60 cm^-1 counted as 60): 462.2 J/(mol K)
Rotational constants (GHz): 1.545, 0.328, 0.304

FC(F)(F)O[C@@H]1CCC[C@H](Cl)CC1, C8H12ClF3O:

Vibrational wavenumbers, cm⁻¹: 24, 50, 67, 97, 157, 203, 245, 275, 307, 318, 345, 379, 422, 459, 481, 512, 556, 632, 646, 675, 686, 780, 853, 872, 881, 885, 953, 976, 1012, 1034, 1066, 1081, 1095, 1140, 1172, 1176, 1186, 1233, 1235, 1265, 1278, 1282, 1318, 1333, 1353, 1367, 1373, 1381, 1392, 1408, 1410, 1438, 1488, 1494, 1497, 1504, 1515, 3026, 3034, 3040, 3051, 3054, 3062, 3085, 3089, 3093, 3104, 3106, 3112
Zero-point energy: 527.1 kJ/mol
Entropy at 298.15 K (vibrations below 60 cm^-1 counted as 60): 463.6 J/(mol K)
Rotational constants (GHz): 1.527, 0.313, 0.285

CN(CB(O)O)c1ccc2[nH]ncc2n1, C8H11BN4O2:

Vibrational wavenumbers, cm⁻¹: 42, 63, 70, 84, 152, 174, 208, 224, 238, 292, 365, 372, 385, 398, 433, 439, 507, 515, 590, 621, 652, 666, 687, 743, 773, 796, 813, 821, 856, 860, 886, 930, 952, 965, 1015, 1045, 1114, 1144, 1145, 1167, 1177, 1213, 1226, 1272, 1306, 1307, 1336, 1364, 1406, 1425, 1434, 1445, 1456, 1466, 1484, 1489, 1512, 1526, 1563, 1632, 1666, 2990, 3011, 3093, 3107, 3143, 3196, 3236, 3262, 3492, 3697, 3845
Zero-point energy: 538.2 kJ/mol
Entropy at 298.15 K (vibrations below 60 cm^-1 counted as 60): 480.4 J/(mol K)
Rotational constants (GHz): 1.141, 0.392, 0.301

CC(=O)CC(=O)/N=C/c1ccccc1, C11H11NO2:

Vibrational wavenumbers, cm⁻¹: 22, 29, 56, 88, 95, 103, 118, 167, 234, 276, 330, 350, 410, 441, 467, 500, 547, 590, 626, 664, 700, 721, 774, 840, 852, 863, 870, 922, 942, 995, 996, 1007, 1015, 1017, 1041, 1046, 1100, 1165, 1174, 1192, 1195, 1242, 1282, 1330, 1343, 1352, 1400, 1411, 1445, 1474, 1486, 1488, 1532, 1630, 1652, 1689, 1766, 1779, 3045, 3062, 3081, 3114, 3120, 3166, 3178, 3186, 3196, 3206, 3211
Zero-point energy: 516.8 kJ/mol
Entropy at 298.15 K (vibrations below 60 cm^-1 counted as 60): 489.5 J/(mol K)
Rotational constants (GHz): 1.427, 0.320, 0.303